Geometry and vibrations of O=C(OB(O)c1cccc(Cl)c1O)Oc1ccncn1, C11H8BClN2O5 (computed, gas phase, Å, at the energy minimum):

Vibrational wavenumbers, cm⁻¹: 19, 21, 43, 54, 70, 102, 119, 132, 168, 198, 219, 272, 273, 306, 347, 385, 396, 418, 428, 465, 530, 551, 562, 572, 603, 613, 666, 670, 693, 753, 761, 762, 797, 801, 812, 816, 846, 851, 890, 944, 980, 990, 991, 1008, 1020, 1090, 1096, 1098, 1147, 1174, 1193, 1224, 1230, 1255, 1278, 1312, 1326, 1337, 1366, 1402, 1409, 1421, 1485, 1506, 1518, 1613, 1614, 1632, 1660, 1783, 3191, 3193, 3203, 3204, 3217, 3248, 3666, 3716
Zero-point energy: 506.8 kJ/mol
Entropy at 298.15 K (vibrations below 60 cm^-1 counted as 60): 556.7 J/(mol K)
Rotational constants (GHz): 1.210, 0.105, 0.098

28
C11H8BClN2O5
O 1.02 1.02 -1.66
N 2.44 -1.93 -5.31
H 0.72 -3.01 -5.63
O 0.09 2.26 0.49
O -1.03 3.06 2.82
C -1.08 0.74 2.13
B -0.32 1.01 0.82
Cl -2.44 2.76 5.31
O 0.63 -1.21 -1.72
C -2.19 -0.84 3.61
O -0.06 -0.10 -0.02
H 3.06 -0.21 -2.48
C 1.28 -1.37 -2.93
C 2.54 -0.83 -3.19
C -2.08 1.49 4.21
N 0.63 -2.13 -3.78
C -1.38 1.78 3.03
C -1.50 -0.57 2.44
H 0.55 2.27 -0.37
H -2.51 -1.85 3.83
C 1.25 -2.38 -4.93
H 4.05 -0.78 -4.71
H -3.01 0.01 5.41
H -1.27 -1.36 1.75
C 3.07 -1.16 -4.42
C -2.48 0.19 4.49
C 0.58 0.01 -1.17
H -0.56 3.13 1.98